Tautomers (computed, gas phase, 298.15 K, from a machine-learned potential, ±2 kJ/mol)

tautomer A	tautomer B	ΔH (A to B) (kJ/mol)	ΔG (A to B) (kJ/mol)	B at equilibrium (%)
CC(=O)NC(N)(O)Cc1cccs1	C=C(O)NC(N)(O)Cc1cccs1	103.4	106.8	<1
CC(=O)NC(N)(O)Cc1cccs1	CC(O)=NC(N)(O)Cc1cccs1	43.4	45.0	<1
CC(=O)NCC(N)(O)C1CCC1	C=C(O)NCC(N)(O)C1CCC1	109.3	112.1	<1
CC(=O)NCC(N)(O)C1CCC1	CC(O)=NCC(N)(O)C1CCC1	54.4	56.7	<1
CC(=O)NCC(N)(O)CO	CC(O)=NCC(N)(O)CO	61.4	63.6	<1
CC(=O)NCC(N)(O)CO	C=C(O)NCC(N)(O)CO	113.9	118.2	<1
CC(=O)OC(N)(O)CC(N)=O	C=C(O)OC(N)(O)CC(=N)O	159.6	165.4	<1
CC(=O)OC(N)(O)CC(N)=O	CC(=O)OC(N)(O)C=C(N)O	105.5	106.1	<1
CC(=O)OC(N)(O)CC(N)=O	CC(=O)OC(N)(O)CC(=N)O	53.2	54.2	<1
CC(=O)OC(N)(O)CC(N)=O	C=C(O)OC(N)(O)C=C(N)O	186.0	189.6	<1
CC(C)(C)CC(N)(O)C(N)=O	CC(C)(C)CC(N)(O)C(=N)O	52.5	53.7	<1
CC(C)C(N)(O)CC=O	CC(C)C(N)(O)C=CO	22.7	24.0	<1